Computed conformers of C=Cc1cccc2cc(S(C)(=O)=O)[nH]c12 (isolated molecules, atoms numbered as in the SMILES, hydrogens last, from a machine-learned potential, ±0.4 kJ/mol)

conformer: shape, energy above the lowest (kJ/mol)
1: C1-C2-C3-C4 -155°; C8-C9-S10-C11 87°, 0.0
2: C1-C2-C3-C4 -27°; C8-C9-S10-C11 -85°, 2.5
3: C1-C2-C3-C4 28°; C8-C9-S10-C11 -83°, 2.8